## Computed reaction thermochemistry (gas phase, 298.15 K, ±0.02 eV)

reaction,heat of reaction (eV)
ethanol (CCO) + CN(C)CCN -> CN(C)CC(N)CO + methane (C),-0.370
CC(N)CO + trimethylamine (CN(C)C) -> CN(C)CC(N)CO + methane (C),-0.210
CN(C)C(Cl)C(N)CO + hydrogen chloride (Cl) -> CN(C)CC(N)CO + chlorine (ClCl),1.478
C=C(N)CN(C)C + water (O) -> CN(C)CC(N)CO,-0.146
CN(C)CC(N)C=O + hydrogen ([H][H]) -> CN(C)CC(N)CO,-0.884
CN(C)CC(N)C(O)Cl + hydrogen chloride (Cl) -> CN(C)CC(N)CO + chlorine (ClCl),1.562